# Calculated geometry (gas phase, Å, at the energy minimum)

## ClC/C=C/C=N/Cc1ccccc1, C11H12ClN

25
ClC/C=C/C=N/Cc1ccccc1
Cl 6.33 0.27 -0.64
C 4.99 -0.65 0.12
C 3.70 -0.33 -0.55
C 2.67 0.23 0.09
C 1.41 0.52 -0.58
N 0.43 1.04 0.06
C -0.79 1.28 -0.70
C -1.94 0.49 -0.12
C -2.27 0.63 1.22
C -3.34 -0.09 1.76
C -4.08 -0.95 0.95
C -3.75 -1.09 -0.40
C -2.68 -0.37 -0.93
H 5.25 -1.70 0.01
H 4.97 -0.38 1.17
H 3.62 -0.57 -1.60
H 2.73 0.48 1.14
H 1.34 0.27 -1.64
H -1.00 2.35 -0.63
H -0.67 1.03 -1.76
H -1.69 1.28 1.85
H -3.59 0.01 2.80
H -4.91 -1.51 1.36
H -4.32 -1.75 -1.03
H -2.42 -0.48 -1.97

Rotational constants (GHz): 2.471, 0.179, 0.178

## ClC/C=C\C=N/Cc1ccccc1, C11H12ClN

25
ClC/C=C\C=N/Cc1ccccc1
Cl -1.33 -4.75 -0.04
C -1.34 -3.65 -1.45
C -1.68 -2.27 -1.01
C -0.84 -1.22 -0.98
C 0.59 -1.29 -1.32
N 1.40 -0.31 -1.46
C 0.87 1.05 -1.33
C 0.72 1.49 0.10
C 1.61 1.05 1.09
C 1.47 1.49 2.40
C 0.45 2.37 2.75
C -0.44 2.81 1.78
C -0.30 2.37 0.46
H -2.09 -4.04 -2.13
H -0.36 -3.73 -1.92
H -2.70 -2.12 -0.68
H -1.23 -0.27 -0.65
H 1.02 -2.27 -1.42
H -0.09 1.16 -1.84
H 1.58 1.71 -1.84
H 2.40 0.37 0.82
H 2.16 1.14 3.16
H 0.34 2.70 3.77
H -1.24 3.48 2.04
H -1.00 2.71 -0.29

Rotational constants (GHz): 1.245, 0.291, 0.270

## ClC/N=C\C=C\c1ccccc1, C10H10ClN

22
ClC/N=C\C=C\c1ccccc1
Cl 3.29 2.45 0.86
C 3.28 2.33 -0.93
N 3.52 0.99 -1.40
C 2.61 0.11 -1.23
C 1.32 0.26 -0.57
C 0.47 -0.79 -0.50
C -0.84 -0.81 0.14
C -1.32 0.25 0.92
C -2.58 0.19 1.49
C -3.39 -0.93 1.30
C -2.92 -1.99 0.53
C -1.66 -1.93 -0.05
H 4.08 2.97 -1.27
H 2.32 2.72 -1.26
H 2.82 -0.88 -1.62
H 1.06 1.21 -0.13
H 0.79 -1.72 -0.95
H -0.70 1.12 1.10
H -2.93 1.01 2.10
H -4.37 -0.97 1.75
H -3.54 -2.86 0.37
H -1.30 -2.75 -0.64

Rotational constants (GHz): 1.955, 0.328, 0.288